Tautomeric equilibria, computed (gas phase, 298.15 K, machine-learned potential, ±3 kJ/mol)

| tautomer A | tautomer B | ΔH (A to B) (kJ/mol) | ΔG (A to B) (kJ/mol) | B at equilibrium (%) |
| --- | --- | --- | --- | --- |
| CN(C)C1CCCCC1[N+](=O)[O-] | CN(C)C1CCCCC1=[N+]([O-])O | 52.0 | 51.8 | <1 |
| CCc1cccc2cc(C(N)=O)[nH]c12 | CCc1cccc2c1=NC(C(N)=O)C=2 | 120.7 | 122.1 | <1 |
| CCc1cccc2cc(C(N)=O)[nH]c12 | CCc1cccc2c1=NC(=C(N)O)C=2 | 104.3 | 107.3 | <1 |
| CCc1cccc2cc(C(N)=O)[nH]c12 | CCc1cccc2c1=NC(C(=N)O)C=2 | 177.8 | 180.0 | <1 |
| CCc1cccc2cc(C(N)=O)[nH]c12 | CCc1cccc2cc(C(=N)O)[nH]c12 | 54.2 | 57.0 | <1 |